# Geometry and vibrations, calculated (isolated molecules, Å, at the energy minimum)

## CC[P@](C)C1CC1, C6H13P

20
C6H13P
H -1.241 -2.605 -1.253
P -0.612 -0.771 0.214
C 1.974 -0.749 1.303
H -0.464 1.758 1.729
H 0.198 1.100 -1.223
H 0.272 2.885 0.499
C -1.586 1.880 -0.176
H 2.003 0.339 1.249
H 1.133 -2.421 0.223
C -0.379 2.046 0.691
C -1.193 -1.522 -1.360
C -0.412 0.943 -0.339
H -2.479 1.479 0.281
C 1.144 -1.330 0.164
H -1.756 2.604 -0.957
H -2.195 -1.159 -1.584
H 1.552 -1.022 2.270
H -0.534 -1.277 -2.194
H 1.579 -1.065 -0.804
H 2.999 -1.114 1.267

Harmonic vibrations (cm^-1): 73, 82, 151, 178, 188, 200, 248, 301, 333, 392, 642, 682, 718, 759, 799, 833, 877, 893, 914, 934, 996, 1008, 1057, 1069, 1074, 1084, 1130, 1203, 1220, 1271, 1284, 1315, 1325, 1414, 1466, 1472, 1473, 1474, 1505, 1508, 1512, 3017, 3024, 3038, 3069, 3111, 3112, 3116, 3119, 3126, 3140, 3145, 3227, 3239
Zero-point energy: 463.8 kJ/mol
Entropy at 298.15 K (vibrations below 60 cm^-1 counted as 60): 394.6 J/(mol K)
Rotational constants (GHz): 2.647, 1.796, 1.189

## CC[P@](C)[C@H]1C[C@@H]2CCCCC[C@@]2(C)[C@](C)(Br)C1, C16H30BrP

48
C16H30BrP
H -4.764 3.295 1.716
H -1.376 -1.181 -1.581
H 0.741 -2.466 1.324
C -3.798 0.376 -1.209
C 0.523 0.257 1.539
H 3.524 -2.364 -1.459
H -5.058 2.574 0.140
H 1.212 -2.321 -1.849
C 0.529 -0.546 -0.823
C -3.340 1.748 1.188
H 3.021 0.622 1.220
C 1.641 -1.966 0.972
H 2.355 -1.965 1.791
H 1.478 2.201 1.360
C -4.277 2.897 0.827
H -3.410 -0.235 -2.024
C 3.696 -1.299 -1.629
H -4.407 1.162 -1.653
H -0.795 -1.314 2.158
H -3.729 3.709 0.350
H 2.056 -2.567 0.165
H 2.697 -1.144 -3.508
C 1.368 -0.538 0.491
C 0.488 1.761 1.293
H -1.408 0.287 2.467
Br 1.365 0.088 3.349
P -2.403 1.129 -0.276
H 0.473 -1.105 -2.856
H -4.426 -0.245 -0.567
H 4.628 -1.237 -2.193
H -0.736 -2.217 -0.330
H 4.698 0.152 -0.397
H 0.069 1.984 0.312
H -0.141 2.235 2.046
C -0.882 -0.316 1.727
C 2.697 0.210 0.262
H -2.568 -1.064 0.676
H 4.233 -1.287 0.462
C 2.553 -0.776 -2.490
C 1.173 -1.241 -2.028
H 2.584 0.315 -2.555
H 0.384 0.501 -1.110
C 3.889 -0.574 -0.289
C -0.855 -1.169 -0.620
H -3.898 0.923 1.641
C -1.696 -0.446 0.432
H 2.504 1.066 -0.388
H -2.614 2.091 1.925

Harmonic vibrations (cm^-1): 42, 55, 72, 88, 101, 130, 134, 158, 183, 187, 204, 213, 237, 240, 256, 264, 283, 302, 306, 309, 318, 330, 347, 353, 396, 405, 413, 447, 452, 512, 516, 551, 594, 641, 670, 685, 721, 728, 751, 770, 794, 830, 865, 881, 884, 904, 917, 922, 939, 950, 961, 997, 1003, 1010, 1025, 1031, 1035, 1056, 1075, 1090, 1099, 1108, 1125, 1135, 1150, 1171, 1189, 1194, 1227, 1246, 1260, 1263, 1271, 1273, 1283, 1286, 1307, 1318, 1326, 1330, 1338, 1368, 1376, 1380, 1386, 1391, 1399, 1404, 1406, 1415, 1416, 1429, 1463, 1471, 1478, 1483, 1483, 1488, 1491, 1498, 1502, 1503, 1507, 1510, 1514, 1516, 1518, 1523, 2996, 3010, 3014, 3016, 3020, 3022, 3026, 3027, 3029, 3038, 3039, 3048, 3052, 3054, 3062, 3064, 3065, 3067, 3074, 3080, 3086, 3097, 3111, 3113, 3118, 3120, 3129, 3136, 3140, 3147
Zero-point energy: 1140.9 kJ/mol
Entropy at 298.15 K (vibrations below 60 cm^-1 counted as 60): 605.6 J/(mol K)
Rotational constants (GHz): 0.375, 0.236, 0.165

## CC[P@](C)[C@@H]1C[C@H]2CCCCC[C@]2(C)[C@@](C)(Br)C1, C16H30BrP

48
C16H30BrP
C 0.316 -1.523 -0.133
H -0.348 4.986 -0.676
H 0.910 1.012 1.166
C -1.294 0.203 2.871
H -1.325 1.312 -1.745
H 1.010 3.266 1.409
H -0.498 -1.820 -0.799
H 0.115 -4.379 1.089
C 0.977 2.300 -0.501
H 2.906 -4.145 -3.471
H -1.802 3.176 -0.972
H -0.532 5.011 1.061
C 0.881 3.558 0.363
H 1.025 -5.251 -0.132
H 2.354 -5.091 -2.097
C 1.816 -2.987 -1.995
C -1.087 0.952 0.384
C -1.770 0.692 -0.968
H 0.485 2.460 -1.465
H -0.396 -4.299 -0.609
H -2.144 0.832 3.121
H 0.761 -0.054 -1.669
H 0.600 -1.074 1.931
H -0.373 0.744 3.099
H 2.028 2.111 -0.732
H 3.728 -4.005 -1.917
H -1.195 2.500 1.914
C -0.421 4.343 0.203
C 0.447 1.031 0.172
P 1.572 -2.883 -0.169
H -1.330 -0.685 3.501
H -2.830 0.932 -0.912
H -1.690 -0.342 -1.286
C 2.755 -4.122 -2.393
C 0.948 -0.199 -0.602
H -2.544 4.094 0.299
H 2.234 -2.032 -2.321
C 0.467 -4.336 0.060
C -1.675 3.476 0.067
C -1.691 2.243 0.976
H 1.715 4.224 0.136
H 2.035 -0.242 -0.484
H 0.844 -3.100 -2.484
C -0.234 -1.339 1.271
C -1.289 -0.226 1.409
H -0.656 -2.262 1.666
H -2.728 2.008 1.229
Br -3.076 -1.069 1.136

Harmonic vibrations (cm^-1): 37, 47, 67, 77, 85, 102, 139, 157, 178, 196, 202, 208, 237, 241, 262, 273, 292, 295, 304, 314, 323, 345, 346, 364, 378, 394, 416, 443, 477, 501, 512, 548, 579, 615, 667, 672, 718, 749, 759, 788, 796, 833, 874, 883, 889, 903, 921, 939, 953, 957, 968, 987, 997, 1023, 1028, 1036, 1048, 1059, 1084, 1094, 1097, 1112, 1134, 1141, 1152, 1156, 1168, 1200, 1222, 1238, 1239, 1256, 1258, 1272, 1283, 1296, 1299, 1318, 1324, 1331, 1340, 1362, 1372, 1380, 1386, 1388, 1393, 1402, 1405, 1413, 1415, 1422, 1463, 1472, 1479, 1482, 1485, 1488, 1491, 1494, 1495, 1502, 1507, 1507, 1509, 1513, 1519, 1525, 2998, 3009, 3015, 3016, 3021, 3022, 3023, 3027, 3029, 3032, 3034, 3038, 3052, 3057, 3059, 3062, 3067, 3075, 3075, 3080, 3096, 3102, 3109, 3111, 3114, 3116, 3125, 3128, 3150, 3162
Zero-point energy: 1140.6 kJ/mol
Entropy at 298.15 K (vibrations below 60 cm^-1 counted as 60): 610.3 J/(mol K)
Rotational constants (GHz): 0.375, 0.220, 0.157

## CC[P@](C)[C@@H]1C[C@H]2N[C@]21C(C)=O, C9H16NOP

28
C9H16NOP
H -0.213 -1.163 -1.059
H -2.618 -0.853 -0.344
C 2.315 0.296 -0.749
C 1.273 3.067 -2.114
H -3.183 0.097 1.044
P -0.765 -0.055 1.055
H 0.153 -2.076 2.013
H -1.163 -2.463 0.910
O -0.683 2.407 -0.919
C 0.927 0.723 -1.176
C 0.296 -0.446 -0.406
H 1.703 -0.708 -2.433
C 0.404 2.097 -1.363
H 0.890 4.071 -1.968
H 1.257 2.812 -3.173
H -2.471 0.924 -0.344
H 2.082 -1.853 -0.239
H -2.827 -1.670 2.618
H 1.870 -0.730 1.124
N 1.923 0.238 -2.138
H 2.311 2.998 -1.791
C -0.854 -1.783 1.710
C -2.420 0.029 0.270
H 3.160 0.915 -0.486
C 1.735 -0.860 0.051
C -1.800 -1.899 2.902
H -1.788 -2.907 3.312
H -1.512 -1.208 3.694

Harmonic vibrations (cm^-1): 50, 70, 73, 108, 114, 136, 154, 186, 190, 220, 229, 279, 295, 311, 372, 408, 469, 504, 588, 639, 664, 696, 735, 752, 804, 822, 879, 894, 902, 927, 975, 980, 998, 1016, 1030, 1042, 1057, 1060, 1092, 1107, 1165, 1177, 1230, 1236, 1249, 1274, 1284, 1304, 1316, 1330, 1392, 1415, 1440, 1465, 1468, 1469, 1480, 1486, 1487, 1508, 1513, 1754, 3013, 3017, 3025, 3039, 3054, 3056, 3072, 3111, 3112, 3113, 3118, 3128, 3156, 3167, 3195, 3475
Zero-point energy: 622.8 kJ/mol
Entropy at 298.15 K (vibrations below 60 cm^-1 counted as 60): 492.9 J/(mol K)
Rotational constants (GHz): 1.490, 0.544, 0.434

## CC[P@](C)[C@H]1CC[C@@]2(C(F)(F)F)[C@@H](O)CCC[C@@H]12, C13H22F3OP

40
C13H22F3OP
F -0.574 -2.147 -1.972
H -3.301 0.436 -1.104
H 4.369 2.564 -1.431
F -1.649 -0.447 -2.733
H 0.185 2.062 0.790
C 2.780 1.240 -0.775
C 0.790 -0.594 -0.020
H -2.057 2.782 1.543
F -2.712 -2.133 -1.931
C -1.620 -0.696 -0.363
H 2.823 0.591 -1.655
H 4.922 1.242 -0.412
H -0.328 0.855 -1.220
C 3.453 -1.153 0.537
H 3.450 -1.576 -0.470
H -0.525 0.841 1.814
C -3.066 0.979 0.937
H 0.709 -2.670 0.638
H -1.642 -2.736 0.424
C -1.625 -1.350 -1.745
H 3.189 -1.933 1.250
C -0.625 1.333 0.842
C -3.022 -0.058 -0.166
P 2.273 0.248 0.697
H -4.108 -1.636 -0.542
C -1.279 -1.750 0.706
H 0.499 -1.514 1.939
C 4.112 1.954 -0.566
H 1.992 1.975 -0.957
H -4.061 1.422 0.929
H 4.460 -0.814 0.777
H -1.795 -1.487 1.627
C -0.432 0.311 -0.279
H 1.111 -1.030 -0.967
C 0.253 -1.716 0.894
H 4.071 2.605 0.307
H -2.951 0.473 1.899
C -1.976 2.019 0.768
H -2.086 2.528 -0.194
O -4.006 -1.021 0.186

Harmonic vibrations (cm^-1): 38, 45, 66, 70, 91, 108, 119, 162, 190, 194, 200, 214, 221, 241, 266, 291, 302, 313, 332, 336, 356, 392, 399, 421, 452, 490, 548, 560, 586, 620, 637, 666, 676, 723, 748, 760, 795, 812, 846, 883, 894, 900, 926, 942, 952, 970, 996, 1001, 1025, 1036, 1052, 1059, 1064, 1089, 1096, 1115, 1129, 1155, 1165, 1179, 1191, 1216, 1228, 1258, 1267, 1272, 1278, 1284, 1297, 1311, 1316, 1321, 1324, 1344, 1354, 1363, 1366, 1389, 1400, 1410, 1415, 1446, 1463, 1473, 1477, 1485, 1490, 1499, 1506, 1507, 1512, 1517, 3002, 3014, 3021, 3021, 3028, 3039, 3041, 3043, 3056, 3064, 3066, 3082, 3082, 3087, 3100, 3101, 3110, 3114, 3116, 3128, 3128, 3864
Zero-point energy: 892.4 kJ/mol
Entropy at 298.15 K (vibrations below 60 cm^-1 counted as 60): 582.6 J/(mol K)
Rotational constants (GHz): 0.613, 0.261, 0.231

## CC[P@](C)[C@H]1CC[C@H]2CCC[C@H]21, C11H21P

33
C11H21P
C 1.077 3.016 -0.506
H -0.094 0.423 2.752
H -1.081 2.923 -0.425
C -0.340 2.211 1.496
C 0.188 0.801 1.770
C -0.519 -2.485 1.907
H 1.280 0.782 1.707
H 1.850 2.887 0.258
C 1.149 0.789 -1.319
H 0.209 2.987 2.030
H 1.913 0.445 -0.618
C -0.687 -3.809 -1.182
H -1.383 2.267 1.812
C -0.207 0.911 -0.603
C 1.469 2.218 -1.747
H -0.687 -1.736 -1.771
H 1.128 0.078 -2.145
H 0.340 -4.011 -1.487
C -0.412 -0.008 0.616
H -1.914 -2.128 -0.574
H -1.590 -2.273 1.952
H 0.841 2.508 -2.593
C -0.232 2.367 -0.028
P 0.268 -1.714 0.434
H -1.008 0.767 -1.329
H -0.371 -3.564 1.885
H -0.045 -2.107 2.812
C -0.881 -2.328 -0.875
H 2.510 2.357 -2.038
H -1.347 -4.131 -1.987
H -1.491 -0.100 0.798
H -0.903 -4.427 -0.312
H 0.971 4.085 -0.687

Harmonic vibrations (cm^-1): 50, 65, 80, 103, 136, 188, 197, 211, 219, 255, 288, 298, 324, 378, 404, 523, 565, 585, 665, 680, 719, 747, 759, 786, 859, 880, 886, 902, 909, 915, 936, 960, 969, 994, 1000, 1025, 1029, 1032, 1058, 1068, 1089, 1106, 1133, 1202, 1208, 1216, 1229, 1256, 1272, 1280, 1284, 1298, 1312, 1319, 1325, 1332, 1340, 1343, 1350, 1359, 1374, 1415, 1464, 1472, 1478, 1489, 1492, 1496, 1504, 1507, 1512, 1514, 2983, 3012, 3020, 3023, 3030, 3034, 3037, 3039, 3040, 3051, 3068, 3071, 3088, 3092, 3094, 3098, 3103, 3108, 3110, 3114, 3127
Zero-point energy: 789.3 kJ/mol
Entropy at 298.15 K (vibrations below 60 cm^-1 counted as 60): 476.8 J/(mol K)
Rotational constants (GHz): 1.448, 0.520, 0.426